Conformers (calculated, gas phase, atoms numbered as in the SMILES, hydrogens last, ±0.4 kJ/mol)

**C#CCN(C=O)CN**

{"conformer": "1", "shape": "C2-C3-N4-C5 -107°; C3-N4-C5-O6 172°; C3-N4-C7-N8 -98°; N4-C7-N8-H15 -63°", "relative_energy_kj_per_mol": 0.0}
{"conformer": "2", "shape": "C2-C3-N4-C5 133°; C3-N4-C5-O6 -2°; C3-N4-C7-N8 -63°; N4-C7-N8-H15 -53°", "relative_energy_kj_per_mol": 0.7}
{"conformer": "3", "shape": "C2-C3-N4-C5 115°; C3-N4-C5-O6 -1°; C3-N4-C7-N8 83°; N4-C7-N8-H15 60°", "relative_energy_kj_per_mol": 1.9}
{"conformer": "4", "shape": "C2-C3-N4-C5 -114°; C3-N4-C5-O6 0°; C3-N4-C7-N8 65°; N4-C7-N8-H15 -161°", "relative_energy_kj_per_mol": 2.4}
{"conformer": "5", "shape": "C2-C3-N4-C5 -82°; C3-N4-C5-O6 -2°; C3-N4-C7-N8 -57°; N4-C7-N8-H15 -68°", "relative_energy_kj_per_mol": 12.0}

**C#CCN(C=O)C[S@@](C)=O**

{"conformer": "1", "shape": "C2-C3-N4-C5 -105°; C3-N4-C5-O6 177°; C3-N4-C7-S8 85°; N4-C7-S8-C9 -175°", "relative_energy_kj_per_mol": 0.0}
{"conformer": "2", "shape": "C2-C3-N4-C5 -55°; C3-N4-C5-O6 177°; C3-N4-C7-S8 -72°; N4-C7-S8-C9 -51°", "relative_energy_kj_per_mol": 4.1}
{"conformer": "3", "shape": "C2-C3-N4-C5 109°; C3-N4-C5-O6 5°; C3-N4-C7-S8 -80°; N4-C7-S8-C9 -60°", "relative_energy_kj_per_mol": 4.4}
{"conformer": "4", "shape": "C2-C3-N4-C5 -106°; C3-N4-C5-O6 178°; C3-N4-C7-S8 83°; N4-C7-S8-C9 80°", "relative_energy_kj_per_mol": 4.8}
{"conformer": "5", "shape": "C2-C3-N4-C5 134°; C3-N4-C5-O6 -5°; C3-N4-C7-S8 -78°; N4-C7-S8-C9 -177°", "relative_energy_kj_per_mol": 4.9}